Enthalpies of isomers of C13H18N2O2S (calculated, gas phase, 298.15 K, ±0.3 kcal/mol):

{"isomer": "O=C(Nc1ccsc1)[C@@H]1COC[C@@H]2NCC[C@H]2C1", "enthalpy_above_the_lowest_of_these_kcal_per_mol": 0.0}
{"isomer": "O=C(Nc1ccsc1)[C@@H]1COC[C@H]2NCC[C@H]2C1", "enthalpy_above_the_lowest_of_these_kcal_per_mol": 0.3}
{"isomer": "O=C(Nc1ccsc1)[C@@H]1COC[C@H]2NCC[C@@H]2C1", "enthalpy_above_the_lowest_of_these_kcal_per_mol": 1.1}
{"isomer": "O=C(Nc1ccsc1)[C@@H]1COC[C@@H]2NCC[C@@H]2C1", "enthalpy_above_the_lowest_of_these_kcal_per_mol": 1.3}